Bond dissociation enthalpy by substituent, calculated (isolated molecules, 298.15 K, ±2 kJ/mol)

substituent	molecule	product	bond dissociation enthalpy (kJ/mol)
H	O=CCCCl	O=C[CH]CCl + [H]	385.7
2-furyl	O=C(CCCl)c1ccco1	O=C([CH]CCl)c1ccco1 + [H]	388.8
propynyl	CC#CC(=O)CCCl	CC#CC(=O)[CH]CCl + [H]	389.1
hydroxymethyl	O=C(CO)CCCl	O=C([CH]CCl)CO + [H]	389.7
methyl	CC(=O)CCCl	CC(=O)[CH]CCl + [H]	390.2
methoxy	COC(=O)CCCl	COC(=O)[CH]CCl + [H]	398.2
hydroxy	O=C(O)CCCl	O=C(O)[CH]CCl + [H]	398.6

substituent	molecule	product	bond dissociation enthalpy (kJ/mol)
dimethylamino	CN(C)c1cc(Cl)on1	CN(C)c1[c]c(Cl)on1 + [H]	507.6
tert-butyl	CC(C)(C)c1cc(Cl)on1	CC(C)(C)c1[c]c(Cl)on1 + [H]	509.1
phenyl	Clc1cc(-c2ccccc2)no1	Clc1[c]c(-c2ccccc2)no1 + [H]	509.6
cyclopropyl	Clc1cc(C2CC2)no1	Clc1[c]c(C2CC2)no1 + [H]	509.6
isopropyl	CC(C)c1cc(Cl)on1	CC(C)c1[c]c(Cl)on1 + [H]	509.9
ethyl	CCc1cc(Cl)on1	CCc1[c]c(Cl)on1 + [H]	510.4
vinyl	C=Cc1cc(Cl)on1	C=Cc1[c]c(Cl)on1 + [H]	510.8
amino	Nc1cc(Cl)on1	Nc1[c]c(Cl)on1 + [H]	511.3
benzyl	Clc1cc(Cc2ccccc2)no1	Clc1[c]c(Cc2ccccc2)no1 + [H]	512.6
aminomethyl	NCc1cc(Cl)on1	NCc1[c]c(Cl)on1 + [H]	512.6
acetoxy	CC(=O)Oc1cc(Cl)on1	CC(=O)Oc1[c]c(Cl)on1 + [H]	512.7
H	Clc1ccno1	Clc1[c]cno1 + [H]	512.8
methylthio	CSc1cc(Cl)on1	CSc1[c]c(Cl)on1 + [H]	513.9
hydroxymethyl	OCc1cc(Cl)on1	OCc1[c]c(Cl)on1 + [H]	514.1
mercapto	Sc1cc(Cl)on1	Sc1[c]c(Cl)on1 + [H]	514.3
acetamido	CC(=O)Nc1cc(Cl)on1	CC(=O)Nc1[c]c(Cl)on1 + [H]	515.1
ethynyl	C#Cc1cc(Cl)on1	C#Cc1[c]c(Cl)on1 + [H]	515.6
methoxy	COc1cc(Cl)on1	COc1[c]c(Cl)on1 + [H]	516.0
hydroxy	Oc1cc(Cl)on1	Oc1[c]c(Cl)on1 + [H]	516.6
bromo	Clc1cc(Br)no1	Clc1[c]c(Br)no1 + [H]	517.4
chloro	Clc1cc(Cl)on1	Clc1[c]c(Cl)on1 + [H]	517.7
trifluoromethyl	FC(F)(F)c1cc(Cl)on1	FC(F)(F)c1[c]c(Cl)on1 + [H]	518.6
fluoro	Fc1cc(Cl)on1	Fc1[c]c(Cl)on1 + [H]	518.6
methoxycarbonyl	COC(=O)c1cc(Cl)on1	COC(=O)c1[c]c(Cl)on1 + [H]	518.6
acetyl	CC(=O)c1cc(Cl)on1	CC(=O)c1[c]c(Cl)on1 + [H]	518.8
formyl	O=Cc1cc(Cl)on1	O=Cc1[c]c(Cl)on1 + [H]	518.8
cyano	N#Cc1cc(Cl)on1	N#Cc1[c]c(Cl)on1 + [H]	518.9
carboxy	O=C(O)c1cc(Cl)on1	O=C(O)c1[c]c(Cl)on1 + [H]	519.0
carbamoyl	NC(=O)c1cc(Cl)on1	NC(=O)c1[c]c(Cl)on1 + [H]	520.0
methylsulfonyl	CS(=O)(=O)c1cc(Cl)on1	CS(=O)(=O)c1[c]c(Cl)on1 + [H]	521.0
nitro	O=[N+]([O-])c1cc(Cl)on1	O=[N+]([O-])c1[c]c(Cl)on1 + [H]	522.4

substituent	molecule	product	bond dissociation enthalpy (kJ/mol)
vinyl	C=CCC(N)CN(C)C	[CH2]C=C + CN(C)C[CH]N	280.5
phenyl	CN(C)CC(N)Cc1ccccc1	CN(C)C[CH]N + [CH2]c1ccccc1	292.2
ethynyl	C#CCC(N)CN(C)C	C#C[CH2] + CN(C)C[CH]N	299.3
dimethylamino	CN(C)CC(N)CN(C)C	[CH2]N(C)C + CN(C)C[CH]N	308.3
methylthio	CSCC(N)CN(C)C	[CH2]SC + CN(C)C[CH]N	308.6
amino	CN(C)CC(N)CN	CN(C)C[CH]N + [CH2]N	312.8
mercapto	CN(C)CC(N)CS	CN(C)C[CH]N + [CH2]S	315.6
cyano	CN(C)CC(N)CC#N	CN(C)C[CH]N + [CH2]C#N	316.8
formyl	CN(C)CC(N)CC=O	CN(C)C[CH]N + [CH2]C=O	318.7
acetamido	CC(=O)NCC(N)CN(C)C	[CH2]NC(C)=O + CN(C)C[CH]N	320.7
acetyl	CC(=O)CC(N)CN(C)C	[CH2]C(C)=O + CN(C)C[CH]N	325.0
cyclopropyl	CN(C)CC(N)CC1CC1	CN(C)C[CH]N + [CH2]C1CC1	327.2
methoxycarbonyl	COC(=O)CC(N)CN(C)C	[CH2]C(=O)OC + CN(C)C[CH]N	328.5
methoxy	COCC(N)CN(C)C	[CH2]OC + CN(C)C[CH]N	329.3
tert-butyl	CN(C)CC(N)CC(C)(C)C	CN(C)C[CH]N + [CH2]C(C)(C)C	331.0
carbamoyl	CN(C)CC(N)CC(N)=O	CN(C)C[CH]N + [CH2]C(N)=O	333.3
carboxy	CN(C)CC(N)CC(=O)O	CN(C)C[CH]N + [CH2]C(=O)O	336.2
ethyl	CCCC(N)CN(C)C	[CH2]CC + CN(C)C[CH]N	338.0
methyl	CCC(N)CN(C)C	[CH2]C + CN(C)C[CH]N	338.5
hydroxy	CN(C)CC(N)CO	CN(C)C[CH]N + [CH2]O	339.8
isopropyl	CC(C)CC(N)CN(C)C	[CH2]C(C)C + CN(C)C[CH]N	340.0
chloro	CN(C)CC(N)CCl	CN(C)C[CH]N + [CH2]Cl	340.1
acetoxy	CC(=O)OCC(N)CN(C)C	[CH2]OC(C)=O + CN(C)C[CH]N	341.4
benzyl	CN(C)CC(N)CCc1ccccc1	CN(C)C[CH]N + [CH2]Cc1ccccc1	342.9
H	CC(N)CN(C)C	[CH3] + CN(C)C[CH]N	343.0
aminomethyl	CN(C)CC(N)CCN	CN(C)C[CH]N + [CH2]CN	343.2
bromo	CN(C)CC(N)CBr	CN(C)C[CH]N + [CH2]Br	345.4
nitro	CN(C)CC(N)C[N+](=O)[O-]	CN(C)C[CH]N + [CH2][N+](=O)[O-]	346.4
fluoro	CN(C)CC(N)CF	CN(C)C[CH]N + [CH2]F	350.2
methylsulfonyl	CN(C)CC(N)CS(C)(=O)=O	CN(C)C[CH]N + [CH2]S(C)(=O)=O	352.1
hydroxymethyl	CN(C)CC(N)CCO	CN(C)C[CH]N + [CH2]CO	352.8
trifluoromethyl	CN(C)CC(N)CC(F)(F)F	CN(C)C[CH]N + [CH2]C(F)(F)F	355.2